# Proton affinities, computed (isolated molecules, 298.15 K, ±0.5 kcal/mol)

## COP(=O)(O)OCC(C)(C)C

ion formed                 atom  proton affinity (kcal/mol)
COP(O)(=[OH+])OCC(C)(C)C   O     211.6
COP(=O)(O)[OH+]CC(C)(C)C   O     185.9
C[OH+]P(=O)(O)OCC(C)(C)C   O     182.5
COP(=O)([OH2+])OCC(C)(C)C  O     177.0

## O=C1CC(F)CN1S

ion formed         atom  proton affinity (kcal/mol)
[OH+]=C1CC(F)CN1S  O     208.4

## CCC(S)NC(=O)c1ccccc1

ion formed                atom  proton affinity (kcal/mol)
CCC(S)NC(=[OH+])c1ccccc1  O     215.8